# Acidities, calculated (isolated molecules, 298.15 K, ±0.5 kcal/mol)

## CON=CC(C(=O)OC)(C(=O)OC)P(C)c1nc(O)n(C#N)n1

ion formed,atom,deprotonation enthalpy (kcal/mol)
CON=CC(C(=O)OC)(C(=O)OC)P(C)c1nc([O-])n(C#N)n1,O,307.4

## CONC(N)c1ccc(OC(C)Oc2conn2)nc1

ion formed,atom,deprotonation enthalpy (kcal/mol)
CO[N-]C(N)c1ccc(OC(C)Oc2conn2)nc1,N,364.5
CONC([NH-])c1ccc(OC(C)Oc2conn2)nc1,N,372.4

## CONc1ccccc1

ion formed,atom,deprotonation enthalpy (kcal/mol)
CO[N-]c1ccccc1,N,355.9

## CONc1ncon1

ion formed,atom,deprotonation enthalpy (kcal/mol)
CO[N-]c1ncon1,N,350.1

## COc1[nH]c(N)cc1C(F)F

ion formed,atom,deprotonation enthalpy (kcal/mol)
COc1[n-]c(N)cc1C(F)F,N,340.2
COc1[nH]c([NH-])cc1C(F)F,N,361.5

## COc1[nH]cnc1CN

ion formed,atom,deprotonation enthalpy (kcal/mol)
COc1[n-]cnc1CN,N,341.4
COc1[nH]cnc1C[NH-],N,392.9

## COc1[nH]nc(C#Cc2ccccc2)c1C(=O)OC(C)(C)C

ion formed,atom,deprotonation enthalpy (kcal/mol)
COc1[n-]nc(C#Cc2ccccc2)c1C(=O)OC(C)(C)C,N,331.4

## COc1[nH]nc2c1CC2

ion formed,atom,deprotonation enthalpy (kcal/mol)
COc1[n-]nc2c1CC2,N,352.4

## COc1[nH]ncc1SC

ion formed,atom,deprotonation enthalpy (kcal/mol)
COc1[n-]ncc1SC,N,342.7